Relaxed molecules: calculated positions (Å); atoms in the order of the SMILES, hydrogens last

**ClC/C=C/C=C\C=C\c1ccccc1**

Cl1: at (-0.728, 5.555, 2.901)
C2: at (-0.159, 3.910, 3.366)
C3: at (0.956, 3.475, 2.492)
C4: at (0.860, 2.434, 1.649)
C5: at (1.951, 2.000, 0.803)
C6: at (1.922, 0.957, -0.057)
C7: at (0.803, 0.075, -0.293)
C8: at (0.866, -0.945, -1.171)
C9: at (-0.197, -1.901, -1.478)
C10: at (-1.491, -1.800, -0.954)
C11: at (-2.458, -2.743, -1.264)
C12: at (-2.157, -3.809, -2.109)
C13: at (-0.880, -3.919, -2.643)
C14: at (0.088, -2.972, -2.332)
H15: at (-1.016, 3.250, 3.282)
H16: at (0.139, 3.992, 4.406)
H17: at (1.877, 4.043, 2.550)
H18: at (-0.079, 1.895, 1.601)
H19: at (2.866, 2.575, 0.876)
H20: at (2.817, 0.750, -0.631)
H21: at (-0.109, 0.244, 0.264)
H22: at (1.798, -1.098, -1.706)
H23: at (-1.749, -0.976, -0.302)
H24: at (-3.452, -2.647, -0.849)
H25: at (-2.913, -4.543, -2.349)
H26: at (-0.635, -4.741, -3.302)
H27: at (1.082, -3.062, -2.749)

**C=C(N)/C=C/Cc1ccccc1**

C1: at (-3.145, 1.551, -0.173)
C2: at (-2.726, 0.349, -0.603)
N3: at (-3.567, -0.561, -1.257)
C4: at (-1.322, -0.036, -0.468)
C5: at (-0.766, -1.116, -1.030)
C6: at (0.680, -1.513, -0.901)
C7: at (1.493, -0.614, -0.014)
C8: at (2.144, 0.503, -0.535)
C9: at (2.863, 1.359, 0.293)
C10: at (2.936, 1.107, 1.659)
C11: at (2.289, -0.003, 2.189)
C12: at (1.572, -0.855, 1.357)
H13: at (-2.440, 2.250, 0.247)
H14: at (-4.178, 1.856, -0.262)
H15: at (-3.413, -1.516, -0.976)
H16: at (-4.543, -0.322, -1.171)
H17: at (-0.714, 0.630, 0.132)
H18: at (-1.371, -1.758, -1.660)
H19: at (0.729, -2.539, -0.526)
H20: at (1.122, -1.539, -1.902)
H21: at (2.085, 0.703, -1.597)
H22: at (3.365, 2.219, -0.127)
H23: at (3.497, 1.770, 2.304)
H24: at (2.343, -0.206, 3.250)
H25: at (1.067, -1.716, 1.774)

**C=C[C@H](N)S/C=C\CC(=O)O**

C1: at (1.500, -2.152, -2.659)
C2: at (0.293, -2.202, -2.097)
C3: at (-0.651, -1.044, -2.004)
N4: at (-0.113, 0.158, -2.578)
S5: at (-1.237, -0.878, -0.248)
C6: at (0.291, -0.506, 0.519)
C7: at (0.416, 0.287, 1.588)
C8: at (-0.722, 0.995, 2.243)
C9: at (-0.304, 2.281, 2.902)
O10: at (0.818, 2.698, 3.002)
O11: at (-1.371, 2.939, 3.404)
H12: at (1.867, -1.250, -3.128)
H13: at (2.132, -3.028, -2.680)
H14: at (-0.065, -3.121, -1.650)
H15: at (-1.580, -1.294, -2.518)
H16: at (0.697, 0.466, -2.055)
H17: at (-0.796, 0.901, -2.529)
H18: at (1.159, -1.003, 0.101)
H19: at (1.397, 0.425, 2.024)
H20: at (-1.518, 1.210, 1.526)
H21: at (-1.186, 0.380, 3.019)
H22: at (-1.023, 3.737, 3.820)

**COC[C@H]1C=C(c2ccncc2)C1**

C1: at (4.489, 0.515, -0.846)
O2: at (3.160, 0.704, -1.271)
C3: at (2.327, 1.097, -0.204)
C4: at (0.922, 1.262, -0.727)
C5: at (0.197, -0.008, -1.108)
C6: at (-0.741, 0.128, -0.150)
C7: at (-1.900, -0.643, 0.274)
C8: at (-2.254, -1.847, -0.337)
C9: at (-3.373, -2.529, 0.116)
N10: at (-4.151, -2.107, 1.120)
C11: at (-3.806, -0.956, 1.700)
C12: at (-2.707, -0.196, 1.319)
C13: at (-0.167, 1.428, 0.380)
H14: at (5.071, 0.225, -1.716)
H15: at (4.904, 1.436, -0.425)
H16: at (4.553, -0.273, -0.090)
H17: at (2.685, 2.039, 0.231)
H18: at (2.339, 0.334, 0.587)
H19: at (0.902, 2.042, -1.491)
H20: at (0.387, -0.744, -1.875)
H21: at (-1.668, -2.248, -1.152)
H22: at (-3.663, -3.464, -0.346)
H23: at (-4.442, -0.623, 2.510)
H24: at (-2.484, 0.732, 1.828)
H25: at (0.218, 1.388, 1.401)
H26: at (-0.802, 2.307, 0.270)